# Calculated enthalpies of isomers (isolated molecules, 298.15 K)

## C9H10O4S (±3 kJ/mol)

isomer	enthalpy above the lowest of these (kJ/mol)
COC(=O)COC(=S)Cc1ccco1	95.3
COC(=O)c1ccc(S(C)(=O)=O)cc1	0.0
COS(=O)(=O)c1cccc([C@@H]2CO2)c1	151.0
COC(=O)CC(=O)[C@@H](O)c1cccs1	12.0

## C5H9NOSi (±0.8 kJ/mol)

isomer	enthalpy above the lowest of these (kJ/mol)
[SiH3]/C=C\C=N/[C@@H]1CO1	27.0
[SiH3]/C=C\C=N\[C@@H]1CO1	7.0
[SiH3]/C=C/C=N\[C@@H]1CO1	17.4
[SiH3]/C=C/C=N/[C@@H]1CO1	0.0

## C8H14O3S2 (±1 kJ/mol)

isomer	enthalpy above the lowest of these (kJ/mol)
C=C[C@@H](CCO)S/C=C\S(C)(=O)=O	6.3
C=C[C@@H](CCO)S/C=C/S(C)(=O)=O	0.0

## C10H14N2O2 (±1 kJ/mol)

isomer	enthalpy above the lowest of these (kJ/mol)
CN(C)/C(COc1ccccc1)=N/O	0.0
CN(C)/C(COc1ccccc1)=N\O	9.5

## C9H16ClF3N4O2S2 (±1.3 kJ/mol)

isomer	enthalpy above the lowest of these (kJ/mol)
C=CS[C@@]1(OC(F)(F)F)S[C@@H](C)[C@H](NOCN)[C@]1(Cl)NN	12.3
C=CS[C@@]1(OC(F)(F)F)S[C@@H](C)[C@H](NOCN)[C@@]1(Cl)NN	0.0
C=CS[C@@]1(OC(F)(F)F)S[C@@H](C)[C@@H](NOCN)[C@]1(Cl)NN	24.6
C=CS[C@@]1(OC(F)(F)F)S[C@@H](C)[C@@H](NOCN)[C@@]1(Cl)NN	20.2

## C8H11NO (±0.8 kJ/mol)

isomer	enthalpy above the lowest of these (kJ/mol)
C=C[C@@H]1CCC[C@@H](C#N)O1	0.0
C=C[C@@H]1CCC[C@H](C#N)O1	3.5

## C15H14O3 (±3 kJ/mol)

isomer	enthalpy above the lowest of these (kJ/mol)
O=C(O)[C@@H](Cc1ccccc1)Oc1ccccc1	0.0
O=C1[C@@H](Oc2ccccc2)CC[C@@H]1c1ccco1	132.4

## C5H10N2O3 (±0.8 kJ/mol)

isomer	enthalpy above the lowest of these (kJ/mol)
CN(C)/C=C(/O)C[N+](=O)[O-]	11.6
CN(C)/C=C(\O)C[N+](=O)[O-]	0.0